**Bond dissociation enthalpies (calculated, gas phase, 298.15 K, some bonds left out, machine-learned potential, ±2 kJ/mol)**

C=C(C)C1NC(=O)C1S:

bond  radicals formed              bond dissociation enthalpy (kJ/mol)
C-H   [CH]=C(C)C1NC(=O)C1S + [H]   470.5
C-C   C=[C]C1NC(=O)C1S + [CH3]     426.2
C-C   C=[C]C + O=C1N[CH]C1S        414.3
C-H   C=C(C)C1NC(=O)[C]1S + [H]    379.7
C-H   [CH2]C(=C)C1NC(=O)C1S + [H]  373.3
S-H   C=C(C)C1NC(=O)C1[S] + [H]    363.4
C-H   C=C(C)[C]1NC(=O)C1S + [H]    356.7
C-S   C=C(C)C1[CH]C(=O)N1 + [SH]   314.8

NC(=O)c1ccc(C2CC2)cn1:

bond  radicals formed                 bond dissociation enthalpy (kJ/mol)
N-H   [NH]C(=O)c1ccc(C2CC2)cn1 + [H]  485.3
C-H   NC(=O)c1[c]cc(C2CC2)cn1 + [H]   482.4
C-C   NC(=O)c1cc[c]cn1 + [CH]1CC1     478.2
C-H   NC(=O)c1c[c]c(C2CC2)cn1 + [H]   467.4
C-H   NC(=O)c1ccc(C2[CH]C2)cn1 + [H]  454.1
C-H   NC(=O)c1ccc(C2CC2)[c]n1 + [H]   447.9
C-N   [NH2] + O=[C]c1ccc(C2CC2)cn1    437.8
C-C   N[C]=O + [c]1ccc(C2CC2)cn1      421.8
C-H   NC(=O)c1ccc([C]2CC2)cn1 + [H]   407.9

NCCC(CC=O)C(F)(F)F:

bond  radicals formed                bond dissociation enthalpy (kJ/mol)
C-F   NCCC(CC=O)[C](F)F + [F]        535.3
C-H   NCC[C](CC=O)C(F)(F)F + [H]     416.6
N-H   [NH]CCC(CC=O)C(F)(F)F + [H]    414.5
C-C   NCC[CH]CC=O + F[C](F)F         414.0
C-H   NC[CH]C(CC=O)C(F)(F)F + [H]    412.6
C-H   NCCC([CH]C=O)C(F)(F)F + [H]    386.9
C-C   [CH2]CN + O=CC[CH]C(F)(F)F     382.1
C-H   N[CH]CC(CC=O)C(F)(F)F + [H]    382.1
C-H   NCCC(C[C]=O)C(F)(F)F + [H]     379.8
C-N   [NH2] + [CH2]CC(CC=O)C(F)(F)F  361.7
C-C   [CH2]C(CCN)C(F)(F)F + [CH]=O   350.6
C-C   [CH2]N + [CH2]C(CC=O)C(F)(F)F  348.5
C-C   NCC[CH]C(F)(F)F + [CH2]C=O     347.8